# Bond strengths of C[Si](C)(C)C1COCO1, calculated (gas phase, 298.15 K, ±0.5 kcal/mol)

{"bond": "C-H", "radicals_formed": "[CH2][Si](C)(C)C1COCO1 + hydrogen atom ([H])", "bond_dissociation_enthalpy_kcal_per_mol": 101.1}
{"bond": "C-H", "radicals_formed": "C[Si](C)(C)C1[CH]OCO1 + hydrogen atom ([H])", "bond_dissociation_enthalpy_kcal_per_mol": 94.3}
{"bond": "C-H", "radicals_formed": "C[Si](C)(C)C1CO[CH]O1 + hydrogen atom ([H])", "bond_dissociation_enthalpy_kcal_per_mol": 93.5}
{"bond": "C-Si", "radicals_formed": "methyl radical ([CH3]) + C[Si](C)C1COCO1", "bond_dissociation_enthalpy_kcal_per_mol": 93.1}
{"bond": "C-H", "radicals_formed": "C[Si](C)(C)[C]1COCO1 + hydrogen atom ([H])", "bond_dissociation_enthalpy_kcal_per_mol": 88.2}
{"bond": "C-Si", "radicals_formed": "C[Si](C)C + [CH]1COCO1", "bond_dissociation_enthalpy_kcal_per_mol": 83.7}